Computed electron affinities of radicals (isolated molecules, 298.15 K, ±0.4 kcal/mol):

radical: anion; electron affinity (kcal/mol)
- NC(=O)[CH]BCCl: NC(=O)[CH-]BCCl; 70.7